# Calculated heats of reaction (gas phase, 298.15 K, ±0.5 to 1.1 kcal/mol)

reaction	type	reaction enthalpy (kcal/mol)
C[Si](C)(C)c1ccccc1Oc1cc(C#N)ccc1N + ClCl (chlorine) = C[Si](C)(C)c1ccc(Cl)cc1Oc1cc(C#N)ccc1N + Cl (hydrogen chloride)	chlorination of the aromatic ring	-29.0
C[Si](C)(C)c1ccccc1Oc1cc(C#N)ccc1N + ClCl (chlorine) = C[Si](C)(CCl)c1ccccc1Oc1cc(C#N)ccc1N + Cl (hydrogen chloride)	chlorination of a saturated carbon	-25.7
CCCC=CC#N + [H][H] (hydrogen) = CCCCCC#N	hydrogenation of the C=C bond	-27.7
CCCC=CC#N + Br (hydrogen bromide) = CCCCC(Br)C#N	addition of hydrogen bromide to the C=C bond	-10.2